**Torsional energies (computed, isolated molecules, the rest relaxed at each angle, atoms numbered as in the SMILES, hydrogens last, from a machine-learned potential, ±0.1 kcal/mol)**

C=C=CC[Si](C)(C)C:

C2-C3-C4-Si5 angle (degrees): relative energy (kcal/mol)
-120: 0.3
-60: 1.4
0: 1.1
60: 1.4
120: 0.3
180: 3.0

O/C=C/C=N/Cl:

C2-C3-C4-N5 angle (degrees): relative energy (kcal/mol)
-120: 6.4
-60: 5.1
0: 3.0
60: 5.1
120: 6.4
180: 0.0

Fc1ccc([C@@H]2C=CCC2)cc1:

C4-C5-C6-C7 angle (degrees): relative energy (kcal/mol)
-120: 0.2
-60: 2.0
0: 1.3
60: 0.3
120: 2.0
180: 1.2

O=[N+]([O-])c1ccc([C@@H]2C=C(Br)C2)cc1:

C6-C7-C8-C9 angle (degrees): relative energy (kcal/mol)
-120: 0.3
-60: 1.9
0: 0.5
60: 0.4
120: 2.0
180: 0.5

FCc1ccccc1:

F1-C2-C3-C4 angle (degrees): relative energy (kcal/mol)
-120: 0.1
-60: 0.1
0: 0.2
60: 0.1
120: 0.1
180: 0.2